**Bond lengths and angles, calculated (gas phase, atoms numbered as in the SMILES, hydrogens last)**

CN(C)c1cc(S)cc(S)c1:

{"bond": "C1-N2", "length_angstrom": 1.448}
{"bond": "N2-C3", "length_angstrom": 1.448}
{"bond": "N2-C4", "length_angstrom": 1.383}
{"bond": "C4:C5", "length_angstrom": 1.404}
{"bond": "C5:C6", "length_angstrom": 1.390}
{"bond": "C6-S7", "length_angstrom": 1.765}
{"bond": "C6:C8", "length_angstrom": 1.391}
{"bond": "C8:C9", "length_angstrom": 1.391}
{"bond": "C9-S10", "length_angstrom": 1.765}
{"bond": "C9:C11", "length_angstrom": 1.390}
{"bond": "C11:C4", "length_angstrom": 1.404}

{"angle": "C1-N2-C3", "value_degrees": 116.3}
{"angle": "C1-N2-C4", "value_degrees": 118.0}
{"angle": "C3-N2-C4", "value_degrees": 117.9}
{"angle": "N2-C4-C5", "value_degrees": 120.9}
{"angle": "N2-C4-C11", "value_degrees": 120.8}
{"angle": "C5-C4-C11", "value_degrees": 118.3}
{"angle": "C4-C5-C6", "value_degrees": 120.4}
{"angle": "C5-C6-S7", "value_degrees": 116.8}
{"angle": "C5-C6-C8", "value_degrees": 121.3}
{"angle": "S7-C6-C8", "value_degrees": 121.9}
{"angle": "C6-C8-C9", "value_degrees": 118.3}
{"angle": "C8-C9-S10", "value_degrees": 122.0}
{"angle": "C8-C9-C11", "value_degrees": 121.3}
{"angle": "S10-C9-C11", "value_degrees": 116.7}

COC(=O)c1cc(Br)cc(-c2ccccc2)c1:

{"bond": "C1-O2", "length_angstrom": 1.432}
{"bond": "O2-C3", "length_angstrom": 1.340}
{"bond": "C3=O4", "length_angstrom": 1.206}
{"bond": "C3-C5", "length_angstrom": 1.489}
{"bond": "C5:C6", "length_angstrom": 1.394}
{"bond": "C6:C7", "length_angstrom": 1.386}
{"bond": "C7-Br8", "length_angstrom": 1.889}
{"bond": "C7:C9", "length_angstrom": 1.387}
{"bond": "C9:C10", "length_angstrom": 1.398}
{"bond": "C10-C11", "length_angstrom": 1.479}
{"bond": "C11:C12", "length_angstrom": 1.397}
{"bond": "C12:C13", "length_angstrom": 1.389}
{"bond": "C13:C14", "length_angstrom": 1.391}
{"bond": "C14:C15", "length_angstrom": 1.391}
{"bond": "C15:C16", "length_angstrom": 1.389}
{"bond": "C10:C17", "length_angstrom": 1.394}
{"bond": "C17:C5", "length_angstrom": 1.391}
{"bond": "C16:C11", "length_angstrom": 1.397}

{"angle": "C1-O2-C3", "value_degrees": 114.3}
{"angle": "O2-C3-O4", "value_degrees": 123.5}
{"angle": "O2-C3-C5", "value_degrees": 112.4}
{"angle": "O4-C3-C5", "value_degrees": 124.1}
{"angle": "C3-C5-C6", "value_degrees": 121.6}
{"angle": "C3-C5-C17", "value_degrees": 117.7}
{"angle": "C6-C5-C17", "value_degrees": 120.8}
{"angle": "C5-C6-C7", "value_degrees": 118.2}
{"angle": "C6-C7-Br8", "value_degrees": 119.2}
{"angle": "C6-C7-C9", "value_degrees": 121.8}
{"angle": "Br8-C7-C9", "value_degrees": 119.0}
{"angle": "C7-C9-C10", "value_degrees": 119.9}
{"angle": "C9-C10-C11", "value_degrees": 120.4}
{"angle": "C9-C10-C17", "value_degrees": 118.7}

COC(=O)c1cc(C(=O)OC)cc([N+](=O)[O-])c1:

{"bond": "C1-O2", "length_angstrom": 1.434}
{"bond": "O2-C3", "length_angstrom": 1.337}
{"bond": "C3=O4", "length_angstrom": 1.205}
{"bond": "C3-C5", "length_angstrom": 1.491}
{"bond": "C5:C6", "length_angstrom": 1.391}
{"bond": "C6:C7", "length_angstrom": 1.393}
{"bond": "C7-C8", "length_angstrom": 1.490}
{"bond": "C8=O9", "length_angstrom": 1.205}
{"bond": "C8-O10", "length_angstrom": 1.337}
{"bond": "O10-C11", "length_angstrom": 1.434}
{"bond": "C7:C12", "length_angstrom": 1.391}
{"bond": "C12:C13", "length_angstrom": 1.386}
{"bond": "C13-N14", "length_angstrom": 1.471}
{"bond": "N14=O15", "length_angstrom": 1.222}
{"bond": "N14-O16", "length_angstrom": 1.220}
{"bond": "C13:C17", "length_angstrom": 1.383}
{"bond": "C17:C5", "length_angstrom": 1.392}

{"angle": "C1-O2-C3", "value_degrees": 114.4}
{"angle": "O2-C3-O4", "value_degrees": 124.1}
{"angle": "O2-C3-C5", "value_degrees": 112.1}
{"angle": "O4-C3-C5", "value_degrees": 123.8}
{"angle": "C3-C5-C6", "value_degrees": 122.1}
{"angle": "C3-C5-C17", "value_degrees": 117.5}
{"angle": "C6-C5-C17", "value_degrees": 120.3}
{"angle": "C5-C6-C7", "value_degrees": 120.0}
{"angle": "C6-C7-C8", "value_degrees": 117.8}
{"angle": "C6-C7-C12", "value_degrees": 120.4}
{"angle": "C8-C7-C12", "value_degrees": 121.7}
{"angle": "C7-C8-O9", "value_degrees": 123.8}
{"angle": "C7-C8-O10", "value_degrees": 112.2}
{"angle": "O9-C8-O10", "value_degrees": 124.0}